## Acidities (computed, gas phase, 298.15 K, ±0.5 kcal/mol)

### COCN=CC(N)=O

ion formed	atom	deprotonation enthalpy (kcal/mol)
COCN=CC([NH-])=O	N	353.1

### COCN=CCC(C)=O

ion formed	atom	deprotonation enthalpy (kcal/mol)
COCN=C[CH-]C(C)=O	C	340.9
[CH2-]C(=O)CC=NCOC	C	358.9